Enthalpies of homolysis, calculated (gas phase, 298.15 K, machine-learned potential, ±0.5 kcal/mol)

**CCc1cncc(S)c1**

| bond | radicals formed | enthalpy of homolysis (kcal/mol) |
| --- | --- | --- |
| C-H | CCc1[c]c(S)cnc1 + hydrogen atom ([H]) | 112.3 |
| C-H | CCc1[c]ncc(S)c1 + hydrogen atom ([H]) | 107.6 |
| C-H | CCc1cn[c]c(S)c1 + hydrogen atom ([H]) | 107.2 |
| C-C | ethyl radical ([CH2]C) + Sc1c[c]cnc1 | 103.1 |
| C-H | [CH2]Cc1cncc(S)c1 + hydrogen atom ([H]) | 102.1 |
| C-S | CCc1c[c]cnc1 + sulfanyl radical ([SH]) | 87.8 |
| C-H | C[CH]c1cncc(S)c1 + hydrogen atom ([H]) | 87.4 |
| S-H | CCc1cncc([S])c1 + hydrogen atom ([H]) | 80.6 |
| C-C | methyl radical ([CH3]) + [CH2]c1cncc(S)c1 | 78.0 |

**CS(=O)c1cc(C(C)(C)C)no1**

| bond | radicals formed | enthalpy of homolysis (kcal/mol) |
| --- | --- | --- |
| C-H | CS(=O)c1[c]c(C(C)(C)C)no1 + hydrogen atom ([H]) | 122.5 |
| C-C | CS(=O)c1c[c]no1 + tert-butyl radical (C[C](C)C) | 106.9 |
| C-H | [CH2]S(=O)c1cc(C(C)(C)C)no1 + hydrogen atom ([H]) | 103.0 |
| C-H | [CH2]C(C)(C)c1cc(S(C)=O)on1 + hydrogen atom ([H]) | 102.9 |
| C-C | C[C](C)c1cc(S(C)=O)on1 + methyl radical ([CH3]) | 78.0 |
| C-S | C[S]=O + CC(C)(C)c1c[c]on1 | 67.6 |
| C-S | methyl radical ([CH3]) + CC(C)(C)c1cc([S]=O)on1 | 52.5 |

**CCC1(NO)N(C(=O)NCO)C1(C)N(C)C(C)=O**

| bond | radicals formed | enthalpy of homolysis (kcal/mol) |
| --- | --- | --- |
| N-H | CCC1(NO)N(C(=O)[N]CO)C1(C)N(C)C(C)=O + hydrogen atom ([H]) | 109.6 |
| O-H | CCC1(NO)N(C(=O)NC[O])C1(C)N(C)C(C)=O + hydrogen atom ([H]) | 107.6 |
| C-H | [CH2]CC1(NO)N(C(=O)NCO)C1(C)N(C)C(C)=O + hydrogen atom ([H]) | 101.5 |
| C-H | [CH2]C1(N(C)C(C)=O)N(C(=O)NCO)C1(CC)NO + hydrogen atom ([H]) | 100.4 |
| C-N | CCC1(NO)N([C]=O)C1(C)N(C)C(C)=O + [NH]CO | 98.9 |
| C-H | [CH2]C(=O)N(C)C1(C)N(C(=O)NCO)C1(CC)NO + hydrogen atom ([H]) | 98.7 |
| C-H | C[CH]C1(NO)N(C(=O)NCO)C1(C)N(C)C(C)=O + hydrogen atom ([H]) | 98.3 |
| C-N | CCC1(NO)N(C([NH])=O)C1(C)N(C)C(C)=O + [CH2]O | 96.4 |
| C-N | CCC1(NO)[C](C)N1C(=O)NCO + C[N]C(C)=O | 94.1 |
| C-H | CCC1(NO)N(C(=O)N[CH]O)C1(C)N(C)C(C)=O + hydrogen atom ([H]) | 93.7 |
| C-H | [CH2]N(C(C)=O)C1(C)N(C(=O)NCO)C1(CC)NO + hydrogen atom ([H]) | 93.6 |
| C-O | [CH2]NC(=O)N1C(CC)(NO)C1(C)N(C)C(C)=O + hydroxyl radical ([OH]) | 93.0 |
| C-C | ethyl radical ([CH2]C) + CC(=O)N(C)C1(C)[C](NO)N1C(=O)NCO | 91.4 |
| C-C | CCC1(NO)[C](N(C)C(C)=O)N1C(=O)NCO + methyl radical ([CH3]) | 91.2 |
| C-N | CCC1(NO)N(C(=O)NCO)C1(C)[N]C + acetyl radical (C[C]=O) | 90.8 |
| C-N | CCC1(NO)[N]C1(C)N(C)C(C)=O + O=[C]NCO | 90.3 |
| C-C | methyl radical ([CH3]) + [CH2]C1(NO)N(C(=O)NCO)C1(C)N(C)C(C)=O | 88.7 |
| C-C | CCC1(NO)N(C(=O)NCO)C1(C)N(C)[C]=O + methyl radical ([CH3]) | 87.3 |
| C-N | CCC1(NO)N(C(=O)NCO)C1(C)[N]C(C)=O + methyl radical ([CH3]) | 86.2 |
| N-H | CCC1([N]O)N(C(=O)NCO)C1(C)N(C)C(C)=O + hydrogen atom ([H]) | 81.6 |
| O-H | CCC1(N[O])N(C(=O)NCO)C1(C)N(C)C(C)=O + hydrogen atom ([H]) | 74.8 |
| C-N | CC[C]1N(C(=O)NCO)C1(C)N(C)C(C)=O + [NH]O | 73.3 |
| N-O | CCC1([NH])N(C(=O)NCO)C1(C)N(C)C(C)=O + hydroxyl radical ([OH]) | 60.9 |